Bond strengths of COCCCS(C)(=O)=O (computed, gas phase, 298.15 K, from a machine-learned potential, ±0.5 kcal/mol)

bond	radicals formed	bond dissociation enthalpy (kcal/mol)
C-H	[CH2]S(=O)(=O)CCCOC + hydrogen atom ([H])	104.6
C-H	COCC[CH]S(C)(=O)=O + hydrogen atom ([H])	100.0
C-H	COC[CH]CS(C)(=O)=O + hydrogen atom ([H])	98.9
C-H	[CH2]OCCCS(C)(=O)=O + hydrogen atom ([H])	96.6
C-H	CO[CH]CCS(C)(=O)=O + hydrogen atom ([H])	95.1
C-C	[CH2]COC + [CH2]S(C)(=O)=O	94.1
C-O	methoxy radical (C[O]) + [CH2]CCS(C)(=O)=O	86.8
C-C	[CH2]OC + [CH2]CS(C)(=O)=O	86.4
C-O	methyl radical ([CH3]) + CS(=O)(=O)CCC[O]	83.9
C-S	[CH2]CCOC + C[S](=O)=O	72.9
C-S	COCCC[S](=O)=O + methyl radical ([CH3])	71.4